Computed reaction thermochemistry (isolated molecules, 298.15 K, machine-learned potential, ±2 kJ/mol)

reaction,type,reaction enthalpy (kJ/mol),Gibbs energy of reaction (kJ/mol),log10 K
NCCC(=O)OCCc1ccc([N+](=O)[O-])cc1 + O (water) → NCCC(=O)OCCc1ccccc1 + O[N+](=O)[O-] (nitric acid),reverse of the nitration of the aromatic ring with nitric acid,128.0,121.1,-21.2
CCC(=O)OCCc1ccccc1 + CN (methylamine) → NCCC(=O)OCCc1ccccc1 + C (methane),reverse of the exchange of groups with methane,-24.3,-11.7,2.0
NCC(Cl)C(=O)OCCc1ccccc1 + Cl (hydrogen chloride) → NCCC(=O)OCCc1ccccc1 + ClCl (chlorine),reverse of the chlorination of a saturated carbon,114.1,110.6,-19.4
CCc1ccccc1 (ethylbenzene) + COC(=O)CCN → NCCC(=O)OCCc1ccccc1 + C (methane),reverse of the exchange of groups with methane,-24.4,-10.3,1.8
CC(=O)OCCl + CCN (ethylamine) → NCCC(=O)OCCl + C (methane),reverse of the exchange of groups with methane,-23.1,-9.6,1.7
NCCC(=O)OCO + Cl (hydrogen chloride) → NCCC(=O)OCCl + O (water),reverse of the exchange of chlorine for hydroxyl,10.3,5.9,-1.0
CCC(=O)OCCl + CN (methylamine) → NCCC(=O)OCCl + C (methane),reverse of the exchange of groups with methane,-26.8,-16.0,2.8
NCCC(=O)OC(Cl)Cl + Cl (hydrogen chloride) → NCCC(=O)OCCl + ClCl (chlorine),reverse of the chlorination of a saturated carbon,105.6,103.2,-18.1
NCOC(=O)CC(N)Cl + Cl (hydrogen chloride) → NCCC(=O)OCN + ClCl (chlorine),reverse of the chlorination of a saturated carbon,137.9,138.1,-24.2
CC(=O)OCN + CCN (ethylamine) → NCCC(=O)OCN + C (methane),reverse of the exchange of groups with methane,-19.7,-5.7,1.0
NCOC(=O)C(Cl)CN + Cl (hydrogen chloride) → NCCC(=O)OCN + ClCl (chlorine),reverse of the chlorination of a saturated carbon,104.0,104.4,-18.3
CCC(=O)OCN + CN (methylamine) → NCCC(=O)OCN + C (methane),reverse of the exchange of groups with methane,-26.9,-14.9,2.6
CCC(=O)OCO + CN (methylamine) → NCCC(=O)OCO + C (methane),reverse of the exchange of groups with methane,-23.1,-12.8,2.2
NC(Cl)CC(=O)OCO + Cl (hydrogen chloride) → NCCC(=O)OCO + ClCl (chlorine),reverse of the chlorination of a saturated carbon,144.3,140.5,-24.6
NCCC(=O)OC=O + [H][H] (hydrogen) → NCCC(=O)OCO,reverse of the loss of hydrogen from the alcohol,-65.0,-24.9,4.4
CCCN + O=COCO → NCCC(=O)OCO + C (methane),reverse of the exchange of groups with methane,-48.5,-38.9,6.8